Bonds broken and formed, calculated (isolated molecules, 298.15 K, bond dissociation enthalpies in kJ/mol, from a machine-learned potential, ±1.8 kJ/mol)

N=C=NCCF + F → N=C=NCF + CF
Broken: C-C in N=C=NCCF 356, F-H in F 570
Formed: C-F in N=C=NCF 451, C-H in CF 423
ΔH = 926 - 874 = 52 kJ/mol